# Geometry and vibrations of N#CCC1=C[C@H]2C=CC[C@@H]1C2, C10H11N (calculated, isolated molecules, Å, at the energy minimum)

Vibrational wavenumbers, cm⁻¹: 53, 112, 142, 220, 304, 322, 358, 401, 440, 476, 494, 592, 644, 686, 746, 829, 834, 859, 869, 921, 931, 946, 958, 973, 981, 994, 1034, 1053, 1074, 1139, 1146, 1192, 1206, 1234, 1250, 1272, 1304, 1323, 1328, 1340, 1364, 1395, 1411, 1469, 1477, 1496, 1678, 1687, 2302, 3015, 3040, 3049, 3056, 3067, 3075, 3105, 3115, 3162, 3186, 3205
Zero-point energy: 486 kJ/mol
Entropy at 298.15 K (vibrations below 60 cm^-1 counted as 60): 392.4 J/(mol K)
Rotational constants (GHz): 2.260, 0.782, 0.740

22
N#CCC1=C[C@H]2C=CC[C@@H]1C2
C 0.60 0.27 -1.68
H -0.03 2.13 1.08
C -0.89 0.40 0.13
H 0.06 0.96 -2.33
H 1.82 1.91 -0.81
C 1.25 1.03 -0.51
H 0.61 -2.52 -0.90
H -0.20 -2.17 0.61
H 3.05 0.38 0.69
H -3.02 0.19 0.10
N -2.67 2.11 2.57
C 1.70 -1.22 0.39
C -2.20 0.21 0.83
H 2.31 -1.93 0.95
C -2.48 1.26 1.80
H 1.32 -0.30 -2.26
H -2.22 -0.75 1.35
C 0.40 -1.72 -0.19
C -0.39 -0.60 -0.90
H -1.18 -1.03 -1.51
C 0.03 1.34 0.34
C 2.12 0.04 0.25